Computed acidities of CCNc1cccc(C#N)c1 (isolated molecules, 298.15 K, ±0.02 eV)

ion formed: atom | deprotonation enthalpy (eV)
CC[N-]c1cccc(C#N)c1: N | 15.254